Conformers (computed, isolated molecules, atoms numbered as in the SMILES, hydrogens last, ±0.4 kJ/mol)

**CSC/C=C\Oc1ccccc1**

conformer: shape | relative energy (kJ/mol)
1: C1-S2-C3-C4 65°; S2-C3-C4-C5 -106°; C4-C5-O6-C7 148°; C5-O6-C7-C8 -25° | 0.0
2: C1-S2-C3-C4 -66°; S2-C3-C4-C5 109°; C4-C5-O6-C7 -147°; C5-O6-C7-C8 -158° | 0.1
3: C1-S2-C3-C4 66°; S2-C3-C4-C5 -106°; C4-C5-O6-C7 -150°; C5-O6-C7-C8 -153° | 0.8

**O=C1C[C@H](C(F)(F)F)CN1C(F)(F)F**

1: C3-C4-C5-F6 -57°; C9-N10-C11-F12 -86° | 0.0
2: C3-C4-C5-F6 63°; C9-N10-C11-F12 -148° | 2.1

**Nc1cc(NB(O)OB(O)O)c(/C=N\O)nn1**

1: H18-N1-C2-C3 -28°; C3-C4-N5-B6 18°; C4-N5-B6-O7 -179°; N5-B6-O7-H22 -178°; N5-B6-O8-B9 178°; hydrogen bond N5-H···O15 1.92 Å; hydrogen bond O7-H···O10 2.00 Å | 0.0
2: H18-N1-C2-C3 165°; C3-C4-N5-B6 -128°; C4-N5-B6-O7 179°; N5-B6-O7-H22 7°; N5-B6-O8-B9 46°; hydrogen bond O15-H···N16 1.75 Å | 13.1
3: H18-N1-C2-C3 165°; C3-C4-N5-B6 22°; C4-N5-B6-O7 -179°; N5-B6-O7-H22 -2°; N5-B6-O8-B9 149°; hydrogen bond N5-H···O15 1.88 Å | 19.1
4: H18-N1-C2-C3 -164°; C3-C4-N5-B6 134°; C4-N5-B6-O7 176°; N5-B6-O7-H22 178°; N5-B6-O8-B9 -39° | 31.6

**CNc1cc(C)cc(/N=N/c2cnnc(O)n2)c1**

1: C1-N2-C3-C4 166°; C7-C8-N9-N10 177°; N9-N10-C11-C12 14°; N14-C15-O16-H29 0° | 0.0
2: C1-N2-C3-C4 -17°; C7-C8-N9-N10 180°; N9-N10-C11-C12 -26°; N14-C15-O16-H29 0° | 2.1
3: C1-N2-C3-C4 17°; C7-C8-N9-N10 4°; N9-N10-C11-C12 -17°; N14-C15-O16-H29 0° | 2.6
4: C1-N2-C3-C4 -165°; C7-C8-N9-N10 0°; N9-N10-C11-C12 -27°; N14-C15-O16-H29 0° | 2.8

**C[Si](C)(CO[C@H]1CCc2nncnc21)c1nnno1**

1: C1-Si2-C4-O5 55°; Si2-C4-O5-C6 148°; C4-O5-C6-C7 179°; C1-Si2-C15-N16 165° | 0.0
2: C1-Si2-C4-O5 177°; Si2-C4-O5-C6 148°; C4-O5-C6-C7 163°; C1-Si2-C15-N16 20° | 1.5
3: C1-Si2-C4-O5 -178°; Si2-C4-O5-C6 158°; C4-O5-C6-C7 178°; C1-Si2-C15-N16 4° | 2.3
4: C1-Si2-C4-O5 46°; Si2-C4-O5-C6 86°; C4-O5-C6-C7 138°; C1-Si2-C15-N16 -148° | 2.7
5: C1-Si2-C4-O5 63°; Si2-C4-O5-C6 165°; C4-O5-C6-C7 163°; C1-Si2-C15-N16 26° | 5.3

**CC(=O)N[C@H]1CC[C@H]2NCCC[C@H]2N[C@H]2NCC[C@@H]21**

1: C1-C2-N4-C5 -178°; C2-N4-C5-C6 79°; C7 on C8 equatorial; N14 on C13 axial | 0.0
2: C1-C2-N4-C5 179°; C2-N4-C5-C6 128°; C7 on C8 equatorial; N14 on C13 axial | 0.3
3: C1-C2-N4-C5 179°; C2-N4-C5-C6 142°; C7 on C8 axial; N14 on C13 equatorial | 2.9
4: C1-C2-N4-C5 180°; C2-N4-C5-C6 80°; C7 on C8 equatorial; N14 on C13 axial | 4.9
5: C1-C2-N4-C5 -177°; C2-N4-C5-C6 -62°; C7 on C8 axial; N14 on C13 equatorial | 12.9